# Geometry, computed (gas phase, Å, at the energy minimum)

30
C11H14ClNO3
O 1.294 0.475 2.482
C 1.567 1.269 0.203
H -3.612 -1.977 3.426
H -2.901 -3.257 2.449
C -2.272 -1.304 1.926
C -2.694 -2.316 2.956
H -2.053 1.096 1.114
O -1.106 1.253 1.217
H -1.930 -2.488 3.712
O -3.066 -0.782 1.156
C 1.002 0.190 1.123
C 2.227 0.087 -1.919
C 2.034 -0.238 -3.256
H -0.364 -1.196 2.672
C 0.960 0.321 -3.937
H 3.068 -0.341 -1.388
C 0.086 1.192 -3.302
H -0.388 2.175 -1.458
H -0.742 1.618 -3.849
H 1.094 2.219 0.453
C 0.294 1.503 -1.963
Cl 0.712 -0.072 -5.605
C 1.364 0.958 -1.255
N -0.944 -1.016 1.869
H -0.737 -0.318 -0.060
H 2.630 1.355 0.426
H 1.485 -0.765 0.908
C -0.497 0.006 0.953
H 0.786 1.260 2.714
H 2.706 -0.909 -3.770

Structure: CC(=O)N[C@@H](O)[C@H](O)Cc1ccc(Cl)cc1

30
C11H14FNO3
C -1.074 2.731 0.212
H 2.712 -1.105 -0.094
C -2.334 0.718 0.550
C 1.692 -2.460 -1.245
N 1.815 -1.340 -0.487
C -0.141 0.985 1.767
H -2.447 -0.248 1.024
C -3.132 2.398 -0.940
O 2.076 -0.002 1.926
C -3.305 1.165 -0.340
C 2.957 -3.020 -1.836
H 3.109 -4.024 -1.447
H 1.736 -0.744 2.437
H 2.826 -3.098 -2.913
C -2.033 3.196 -0.682
C -1.209 1.491 0.837
H -0.553 0.232 2.439
O 0.599 -2.977 -1.437
O 0.086 -1.784 1.065
H 3.830 -2.409 -1.621
F -4.066 2.840 -1.799
H -4.181 0.576 -0.567
C 0.644 -0.830 0.188
H -0.145 -2.536 0.505
H 1.484 1.117 0.360
H -0.086 -0.550 -0.572
C 1.045 0.372 1.026
H -0.213 3.349 0.432
H 0.249 1.800 2.378
H -1.941 4.156 -1.167

Structure: CC(=O)N[C@@H](O)[C@H](O)Cc1ccc(F)cc1

32
C11H16N2O3
C 1.628 0.302 -0.381
C 1.433 -1.796 -1.503
C -1.918 1.853 1.680
C 3.343 -1.374 -0.084
C -2.206 3.330 1.655
C 0.907 -0.533 -1.232
O -2.728 -0.870 1.038
H -1.522 -1.763 -0.970
H -1.277 3.866 1.839
C -0.422 -0.115 -1.799
N -1.816 1.237 0.472
H 4.689 -2.766 0.517
H 4.825 -1.309 1.299
H -0.532 -0.472 -2.823
C -1.641 -0.196 0.437
H -0.716 -0.439 0.958
H 0.900 -2.464 -2.168
H -2.723 -0.597 1.963
H -0.495 0.973 -1.829
H 3.025 -3.196 -1.176
H -3.518 -0.607 -1.140
O -2.785 -0.275 -1.669
H 3.373 0.563 0.840
C -1.594 -0.672 -1.005
H 1.243 1.288 -0.152
O -1.749 1.237 2.723
H -2.897 3.566 2.459
H -2.615 3.660 0.703
H -2.252 1.661 -0.331
C 2.828 -0.106 0.186
C 2.632 -2.214 -0.943
N 4.578 -1.769 0.438

Structure: CC(=O)N[C@@H](O)[C@@H](O)Cc1ccc(N)cc1

21
C5H11NO3S
H -1.998 0.004 0.576
H 1.495 -0.803 -1.143
H 0.775 2.271 -0.948
H -2.386 -2.045 1.346
H -2.072 -3.277 0.110
H 1.188 -0.104 0.903
O 2.074 -0.040 -0.970
C -0.739 0.778 -0.941
H 0.540 2.500 1.413
H 3.146 2.303 -0.051
C 1.541 0.605 0.147
O 0.025 -1.905 -0.882
O -0.189 2.144 0.892
H -0.889 -3.001 1.379
H -1.518 1.493 -1.198
N -1.328 -0.262 -0.123
H -0.368 0.321 -1.855
C -1.618 -2.513 0.737
C 0.384 1.527 -0.243
C -0.897 -1.539 -0.156
S 2.833 1.542 1.007

Structure: CC(=O)NC[C@@H](O)[C@@H](O)S

19
C5H10O4
O -0.253 -2.742 -0.940
C -0.406 -0.744 -2.191
C 0.568 1.365 1.210
C -0.604 -1.376 -0.835
H -1.007 -1.274 -2.927
H 1.313 -0.739 -0.050
H 0.640 -0.816 -2.488
H 0.728 -1.130 2.037
O -0.164 0.632 0.352
C 0.098 2.785 1.261
H 0.115 3.216 0.262
H 0.735 3.351 1.929
H -0.703 0.301 -2.177
O 1.480 0.906 1.855
H -1.646 -1.270 -0.513
H -0.931 2.808 1.614
O 0.054 -1.430 1.418
C 0.259 -0.736 0.233
H -0.276 -3.107 -0.050

Structure: CC(=O)O[C@@H](O)[C@@H](C)O

19
C5H9BrO4
Br 1.258 -3.324 0.838
H 0.215 -1.802 2.502
C -0.312 2.744 -1.805
O 0.790 0.349 1.509
H 1.146 -0.571 -0.296
H 1.511 0.946 1.281
C 0.436 1.799 -0.920
O -0.354 0.813 -0.467
O -1.194 -1.836 -0.555
H -1.551 -0.743 1.095
O 1.609 1.885 -0.639
H -1.278 2.984 -1.368
H -0.529 -2.461 -0.865
H -0.492 2.257 -2.763
H 0.278 3.641 -1.959
C -0.191 -2.271 1.614
C 0.331 -0.178 0.315
C -0.705 -1.247 0.623
H -0.969 -2.984 1.860

Structure: CC(=O)O[C@@H](O)[C@@H](O)CBr